## Computed enthalpies of isomers of C3H8SSi (gas phase, 298.15 K, ±0.6 kJ/mol)

isomer	enthalpy above the lowest of these (kJ/mol)
[SiH3]/C=C/CS	0
[SiH3]/C=C\CS	6